Calculated positions (Å), a relaxed molecule. Atoms in the order of the SMILES, hydrogens last

atom x y z
C1 2.713 -1.136 -2.169
C2 2.952 -0.018 -1.788
C3 3.206 1.335 -1.303
C4 2.132 1.873 -0.397
C5 1.023 1.212 -0.046
C6 0.014 1.775 0.830
C7 -1.121 1.159 1.221
C8 -1.524 -0.178 0.831
C9 -2.661 -0.747 1.251
C10 -3.122 -2.129 0.878
C11 -2.193 -2.823 -0.015
N12 -1.447 -3.353 -0.720
H13 2.504 -2.121 -2.505
H14 4.163 1.352 -0.776
H15 3.325 2.005 -2.158
H16 2.300 2.876 -0.020
H17 0.876 0.214 -0.438
H18 0.201 2.779 1.194
H19 -1.794 1.694 1.882
H20 -0.874 -0.739 0.173
H21 -3.327 -0.204 1.912
H22 -3.252 -2.741 1.772
H23 -4.095 -2.087 0.388

Bonds of each atom but hydrogen, with their lengths:
C1: C2 1.205, H13 1.062
C2: C1 1.205, C3 1.460
C3: C2 1.460, C4 1.505, H14 1.093, H15 1.093
C4: C3 1.505, C5 1.338, H16 1.085
C5: C4 1.338, C6 1.450, H17 1.082
C6: C5 1.450, C7 1.349, H18 1.084
C7: C6 1.349, C8 1.450, H19 1.084
C8: C7 1.450, C9 1.339, H20 1.082
C9: C8 1.339, C10 1.504, H21 1.084
C10: C9 1.504, C11 1.464, H22 1.091, H23 1.090
C11: C10 1.464, N12 1.155
N12: C11 1.155

Double bonds: C4=C5, C6=C7, C8=C9
Triple bonds: C1#C2, C11#N12

SMILES: C#CC/C=C/C=C\C=C\CC#N